Computed conformers (gas phase, atoms numbered as in the SMILES, hydrogens last, ±0.1 kcal/mol)

**CCC(=O)P(C)C**

conformer	shape	ΔE (kcal/mol)
1	C1-C2-C3-O4 11°; C2-C3-P5-C6 -50°	0.00
2	C1-C2-C3-O4 -119°; C2-C3-P5-C6 51°	0.93

**C=CC/C(=C/C(C)C)C1CC1**

conformer	shape	ΔE (kcal/mol)
1	C1-C2-C3-C4 -115°; C2-C3-C4-C5 -113°; C4-C5-C6-C7 -121°; C3-C4-C9-C10 61°	0.00
2	C1-C2-C3-C4 -119°; C2-C3-C4-C5 119°; C4-C5-C6-C7 -120°; C3-C4-C9-C10 -127°	0.61
3	C1-C2-C3-C4 -117°; C2-C3-C4-C5 13°; C4-C5-C6-C7 117°; C3-C4-C9-C10 62°	0.70
4	C1-C2-C3-C4 -124°; C2-C3-C4-C5 -103°; C4-C5-C6-C7 123°; C3-C4-C9-C10 -137°	1.23
5	C1-C2-C3-C4 11°; C2-C3-C4-C5 -90°; C4-C5-C6-C7 125°; C3-C4-C9-C10 -115°	1.25